Conformers (computed, gas phase, atoms numbered as in the SMILES, hydrogens last, machine-learned potential, ±0.4 kJ/mol):

**C[S@](=O)C[C@@H](N=O)c1ccc(C#N)cc1**

conformer	shape	relative energy (kJ/mol)
1	C1-S2-C4-C5 89°; S2-C4-C5-N6 163°; C4-C5-N6-O7 7°; C4-C5-C8-C9 112°	0.0
2	C1-S2-C4-C5 173°; S2-C4-C5-N6 75°; C4-C5-N6-O7 10°; C4-C5-C8-C9 -65°	1.4
3	C1-S2-C4-C5 176°; S2-C4-C5-N6 163°; C4-C5-N6-O7 -117°; C4-C5-C8-C9 117°	7.9
4	C1-S2-C4-C5 -65°; S2-C4-C5-N6 -171°; C4-C5-N6-O7 -111°; C4-C5-C8-C9 -58°	8.4

**C[S@](=O)C[C@@H](N=O)c1ccc(Cl)cc1**

conformer	shape	relative energy (kJ/mol)
1	C1-S2-C4-C5 88°; S2-C4-C5-N6 163°; C4-C5-N6-O7 9°; C4-C5-C8-C9 -66°	0.0
2	C1-S2-C4-C5 174°; S2-C4-C5-N6 75°; C4-C5-N6-O7 12°; C4-C5-C8-C9 114°	1.4
3	C1-S2-C4-C5 87°; S2-C4-C5-N6 169°; C4-C5-N6-O7 -101°; C4-C5-C8-C9 -67°	2.4
4	C1-S2-C4-C5 171°; S2-C4-C5-N6 113°; C4-C5-N6-O7 -7°; C4-C5-C8-C9 -100°	7.0
5	C1-S2-C4-C5 -63°; S2-C4-C5-N6 -170°; C4-C5-N6-O7 -114°; C4-C5-C8-C9 125°	7.7

**C[S@](=O)C[C@H](N=O)c1ccco1**

conformer	shape	relative energy (kJ/mol)
1	C1-S2-C4-C5 168°; S2-C4-C5-N6 -173°; C4-C5-N6-O7 -5°; C4-C5-C8-C9 -127°	0.0
2	C1-S2-C4-C5 66°; S2-C4-C5-N6 -97°; C4-C5-N6-O7 -11°; C4-C5-C8-C9 -129°	3.3
3	C1-S2-C4-C5 173°; S2-C4-C5-N6 -177°; C4-C5-N6-O7 118°; C4-C5-C8-C9 -141°	3.6
4	C1-S2-C4-C5 67°; S2-C4-C5-N6 -92°; C4-C5-N6-O7 144°; C4-C5-C8-C9 -141°	7.8

**CS[C@H](C)N=O**

conformer	shape	relative energy (kJ/mol)
1	C1-S2-C3-C4 -171°; S2-C3-N5-O6 -101°	0.0
2	C1-S2-C3-C4 -164°; S2-C3-N5-O6 117°	7.5
3	C1-S2-C3-C4 47°; S2-C3-N5-O6 -115°	8.2
4	C1-S2-C3-C4 -171°; S2-C3-N5-O6 0°	8.9

**CS[C@H](CP(C)C)N=O**

conformer	shape	relative energy (kJ/mol)
1	C1-S2-C3-C4 -170°; S2-C3-C4-P5 74°; C3-C4-P5-C6 -95°; S2-C3-N8-O9 -101°	0.0
2	C1-S2-C3-C4 -173°; S2-C3-C4-P5 175°; C3-C4-P5-C6 179°; S2-C3-N8-O9 -100°	0.3
3	C1-S2-C3-C4 -165°; S2-C3-C4-P5 -49°; C3-C4-P5-C6 -86°; S2-C3-N8-O9 -101°	3.6
4	C1-S2-C3-C4 54°; S2-C3-C4-P5 168°; C3-C4-P5-C6 -79°; S2-C3-N8-O9 101°	5.3
5	C1-S2-C3-C4 -169°; S2-C3-C4-P5 99°; C3-C4-P5-C6 -42°; S2-C3-N8-O9 -102°	5.9

**CS[C@H](Cc1ccc(C(F)(F)F)cc1)N=O**

conformer	shape	relative energy (kJ/mol)
1	C1-S2-C3-C4 -171°; S2-C3-C4-C5 179°; C3-C4-C5-C6 -90°; C7-C8-C9-F10 -84°; S2-C3-N15-O16 -100°	0.0
2	C1-S2-C3-C4 -170°; S2-C3-C4-C5 71°; C3-C4-C5-C6 -101°; C7-C8-C9-F10 -92°; S2-C3-N15-O16 -101°	1.9
3	C1-S2-C3-C4 -166°; S2-C3-C4-C5 -45°; C3-C4-C5-C6 101°; C7-C8-C9-F10 -148°; S2-C3-N15-O16 -99°	4.4
4	C1-S2-C3-C4 55°; S2-C3-C4-C5 170°; C3-C4-C5-C6 100°; C7-C8-C9-F10 -148°; S2-C3-N15-O16 101°	4.7
5	C1-S2-C3-C4 58°; S2-C3-C4-C5 68°; C3-C4-C5-C6 81°; C7-C8-C9-F10 -35°; S2-C3-N15-O16 102°	5.2